Computed conformers of CC(C)(C)[C@H]1CCNc2ccc(NO)cc2C1 (gas phase, atoms numbered as in the SMILES, hydrogens last, ±0.1 kcal/mol)

conformer	shape	ΔE (kcal/mol)
1	C1-C2-C5-C6 -71°; C11-C12-N13-O14 32°; C12-N13-O14-H36 -123°	0.00
2	C1-C2-C5-C6 -71°; C11-C12-N13-O14 -28°; C12-N13-O14-H36 123°	0.05
3	C1-C2-C5-C6 -71°; C11-C12-N13-O14 155°; C12-N13-O14-H36 123°	0.07
4	C1-C2-C5-C6 168°; C11-C12-N13-O14 -153°; C12-N13-O14-H36 -124°	0.09